**Enthalpies of isomers, calculated (isolated molecules, 298.15 K, from a machine-learned potential, ±0.6 kcal/mol)**

C7H7NO4:

isomer	ΔH relative to the lowest isomer listed (kcal/mol)
C#CC[C@H](O)/C=C/C(=O)[N+](=O)[O-]	135.4
CC#CC(=O)/C=C/[C@H](O)[N+](=O)[O-]	129.1
C#CC[C@H]1COC(=O)[C@@H]1[N+](=O)[O-]	113.5
C#CC[C@H]1C(=O)OC[C@@H]1[N+](=O)[O-]	110.4
CC#C[C@H]1C(=O)OC[C@@H]1[N+](=O)[O-]	110.0
O=C(O)[C@@H]1C=C[C@@H]([N+](=O)[O-])C=C1	82.7
COC(=O)C(=O)/C=C/[C@H](O)C#N	47.5
C=C[C@H](OC(=O)CC#N)C(=O)O	21.3
COC(=O)[C@H]1C(=O)OC[C@@H]1C#N	14.9
N#C[C@H]1C(=O)OC[C@H]1CC(=O)O	3.2
N#C[C@H]1COC(=O)[C@@H]1CC(=O)O	0.4
N#CC[C@H]1COC(=O)[C@@H]1C(=O)O	0.0

C11H8FN:

isomer	ΔH relative to the lowest isomer listed (kcal/mol)
C#C/C=C\C=N\c1ccc(F)cc1	65.7
N#Cc1ccc(CC=C=CF)cc1	53.3
N#CCC=C=Cc1ccc(F)cc1	46.5
N#CC1=C[C@H](c2ccc(F)cc2)C1	43.2
C=Cc1ccc2ccc(F)cc2n1	10.7
Fc1ccc(-c2ccncc2)cc1	5.5
Fc1ccc(-c2ccccc2)cn1	0.7
Fc1cc(-c2ccccc2)ccn1	0.0

C15H14BrClO:

isomer	ΔH relative to the lowest isomer listed (kcal/mol)
COc1ccc([C@H](Br)Cc2ccc(Cl)cc2)cc1	0.2
Clc1ccc([C@H](Br)CCOc2ccccc2)cc1	0.0

C11H13ClOSi:

isomer	ΔH relative to the lowest isomer listed (kcal/mol)
C=C[C@H]([SiH3])O/C=C\c1ccc(Cl)cc1	3.8
C=CO[C@H](/C=C/[SiH3])c1ccc(Cl)cc1	1.9
C=C[C@H](O/C=C/[SiH3])c1ccc(Cl)cc1	0.0